Geometry (calculated, isolated molecules, Å, at the energy minimum)

20
C6H9F2NO2
F -1.0182 -2.7416 1.2961
H -1.6321 2.5104 -2.2644
H -0.5870 3.1062 -0.9519
H 2.3352 -0.1774 -0.1674
H 1.2913 -2.2306 0.6927
C -1.2237 2.2888 -1.2834
O 1.4812 0.3532 2.2724
H -2.0518 2.1828 -0.5832
C 1.2924 -0.3850 -0.3947
C 0.7305 -1.2900 0.6991
F -1.5371 -0.6633 0.8865
C -0.7224 -1.6810 0.4925
N 0.5944 0.8706 -0.5338
H -0.9674 -1.9313 -0.5362
C -0.4907 0.9757 -1.3458
H 0.4489 -1.2484 2.9114
C 0.8951 -0.6846 2.0784
H 0.7766 1.5878 0.1452
H 1.2373 -0.8966 -1.3528
O -0.8526 0.0542 -2.0607

Structure: CC(=O)NC[C@@H](C=O)C(F)F

20
C8H9NO2
H 0.8191 -1.0786 -3.3054
H 0.4772 1.5504 -3.5291
O 1.0226 0.8680 -3.9429
O 0.7005 -0.7130 -0.7401
C 0.2147 0.3457 2.7295
H 1.7925 0.5516 1.2664
C -1.1729 -1.0002 0.7220
C 1.2060 -0.1153 -2.9637
H -0.5800 1.4594 -0.6865
H -1.5134 -0.0184 3.9486
C -1.7516 -0.8237 1.9743
N -0.1527 1.3200 -1.5973
H -2.7414 -1.2127 2.1648
C 0.8027 0.1754 1.4809
C 0.0998 -0.4994 0.4943
H 0.7541 0.8660 3.5076
H -1.6898 -1.5211 -0.0710
H 2.2680 -0.2489 -2.7427
C 0.5046 0.2466 -1.6870
C -1.0604 -0.1519 2.9771

Structure: N=C(CO)Oc1ccccc1